Conformers (calculated, isolated molecules, atoms numbered as in the SMILES, hydrogens last, ±0.1 kcal/mol):

**CC[C@@]1(C(N)=O)CCC[C@H]([N+](=O)[O-])C1**

conformer: shape | relative energy (kcal/mol)
1: C1-C2-C3-C4 66°; C2-C3-C4-N5 -124°; C3-C4-N5-H20 -178°; C9-C10-N11-O12 115°; C2 on C3 axial; C4 on C3 equatorial; N11 on C10 equatorial | 0.00
2: C1-C2-C3-C4 -63°; C2-C3-C4-N5 120°; C3-C4-N5-H20 179°; C9-C10-N11-O12 -61°; C2 on C3 axial; C4 on C3 equatorial; N11 on C10 equatorial | 0.33
3: C1-C2-C3-C4 57°; C2-C3-C4-N5 61°; C3-C4-N5-H20 174°; C9-C10-N11-O12 130°; C2 on C3 axial; C4 on C3 equatorial; N11 on C10 equatorial | 0.56
4: C1-C2-C3-C4 -56°; C2-C3-C4-N5 -60°; C3-C4-N5-H20 -179°; C9-C10-N11-O12 -58°; C2 on C3 axial; C4 on C3 equatorial; N11 on C10 equatorial | 0.70

**CC[C@@]1([C@@H](O)c2cc[nH]c2)CCOC1**

1: C1-C2-C3-C4 -62°; C2-C3-C4-O5 176°; C3-C4-O5-H21 176°; C3-C4-C6-C7 86° | 0.00
2: C1-C2-C3-C4 177°; C2-C3-C4-O5 175°; C3-C4-O5-H21 165°; C3-C4-C6-C7 -66° | 0.16
3: C1-C2-C3-C4 172°; C2-C3-C4-O5 -66°; C3-C4-O5-H21 169°; C3-C4-C6-C7 -77° | 0.44
4: C1-C2-C3-C4 -90°; C2-C3-C4-O5 -66°; C3-C4-O5-H21 177°; C3-C4-C6-C7 78° | 1.16
5: C1-C2-C3-C4 57°; C2-C3-C4-O5 51°; C3-C4-O5-H21 168°; C3-C4-C6-C7 -90° | 1.16

**CC[C@@]1([C@H](O)c2nnc(S)cc2CN)CC[C@@H]([Si](C)(C)C)S1**

1: C1-C2-C3-C4 53°; C2-C3-C4-O5 -179°; C3-C4-O5-H29 52°; C3-C4-C6-N7 19°; N8-C9-S10-H30 1° | 0.00
2: C1-C2-C3-C4 -58°; C2-C3-C4-O5 68°; C3-C4-O5-H29 -87°; C3-C4-C6-N7 78°; N8-C9-S10-H30 0°; hydrogen bond O5-H···N7 2.23 Å | 1.62
3: C1-C2-C3-C4 -59°; C2-C3-C4-O5 69°; C3-C4-O5-H29 -93°; C3-C4-C6-N7 85°; N8-C9-S10-H30 -179°; hydrogen bond O5-H···N7 2.11 Å | 1.82
4: C1-C2-C3-C4 -178°; C2-C3-C4-O5 -67°; C3-C4-O5-H29 -60°; C3-C4-C6-N7 25°; N8-C9-S10-H30 1°; hydrogen bond N14-H···O5 2.15 Å | 2.53
5: C1-C2-C3-C4 -177°; C2-C3-C4-O5 -177°; C3-C4-O5-H29 -96°; C3-C4-C6-N7 85°; N8-C9-S10-H30 0°; hydrogen bond O5-H···N7 2.07 Å | 3.19

**CC[C@@]1([C@H](O)c2nnc(S)cc2CN)CC[C@H]([Si](C)(C)C)S1**

1: C1-C2-C3-C4 178°; C2-C3-C4-O5 58°; C3-C4-O5-H29 -94°; C3-C4-C6-N7 87°; N8-C9-S10-H30 1°; hydrogen bond O5-H···N7 2.05 Å | 0.00
2: C1-C2-C3-C4 178°; C2-C3-C4-O5 55°; C3-C4-O5-H29 -90°; C3-C4-C6-N7 81°; N8-C9-S10-H30 1°; hydrogen bond O5-H···N7 2.16 Å | 1.27
3: C1-C2-C3-C4 56°; C2-C3-C4-O5 -81°; C3-C4-O5-H29 -83°; C3-C4-C6-N7 87°; N8-C9-S10-H30 0°; hydrogen bond O5-H···N7 2.17 Å | 2.90
4: C1-C2-C3-C4 -60°; C2-C3-C4-O5 68°; C3-C4-O5-H29 -88°; C3-C4-C6-N7 79°; N8-C9-S10-H30 0°; hydrogen bond O5-H···N7 2.21 Å | 3.91
5: C1-C2-C3-C4 172°; C2-C3-C4-O5 -78°; C3-C4-O5-H29 -71°; C3-C4-C6-N7 75°; N8-C9-S10-H30 2° | 4.06